Conformers (calculated, gas phase, atoms numbered as in the SMILES, hydrogens last, ±0.4 kJ/mol):

NC(=O)[C@H](C=O)/C=C\C1CC1:

conformer	shape	ΔE (kJ/mol)
1	H12-N1-C2-O3 -171°; N1-C2-C4-C5 115°; C2-C4-C5-O6 -134°; C2-C4-C7-C8 -69°; C7-C8-C9-C10 -148°	0.0
2	H12-N1-C2-O3 164°; N1-C2-C4-C5 37°; C2-C4-C5-O6 -29°; C2-C4-C7-C8 -95°; C7-C8-C9-C10 -142°; hydrogen bond N1-H···O6 2.01 Å	2.9
3	H12-N1-C2-O3 7°; N1-C2-C4-C5 30°; C2-C4-C5-O6 -23°; C2-C4-C7-C8 -116°; C7-C8-C9-C10 120°; hydrogen bond N1-H···O6 1.98 Å	6.2
4	H12-N1-C2-O3 3°; N1-C2-C4-C5 -123°; C2-C4-C5-O6 130°; C2-C4-C7-C8 -134°; C7-C8-C9-C10 -48°	12.2
5	H12-N1-C2-O3 7°; N1-C2-C4-C5 36°; C2-C4-C5-O6 -28°; C2-C4-C7-C8 -109°; C7-C8-C9-C10 35°; hydrogen bond N1-H···O6 2.00 Å	14.1

NC(=O)[C@H](C=O)/C=C\C1CCC1:

conformer	shape	ΔE (kJ/mol)
1	H13-N1-C2-O3 -3°; N1-C2-C4-C5 115°; C2-C4-C5-O6 -133°; C2-C4-C7-C8 -70°; C7-C8-C9-C10 124°	0.0
2	H13-N1-C2-O3 167°; N1-C2-C4-C5 34°; C2-C4-C5-O6 -28°; C2-C4-C7-C8 -87°; C7-C8-C9-C10 -143°; hydrogen bond N1-H···O6 2.00 Å	1.7
3	H13-N1-C2-O3 -10°; N1-C2-C4-C5 -58°; C2-C4-C5-O6 67°; C2-C4-C7-C8 -176°; C7-C8-C9-C10 -120°; hydrogen bond N1-H···O6 2.19 Å	1.8
4	H13-N1-C2-O3 7°; N1-C2-C4-C5 34°; C2-C4-C5-O6 -28°; C2-C4-C7-C8 -100°; C7-C8-C9-C10 129°; hydrogen bond N1-H···O6 2.00 Å	2.1
5	H13-N1-C2-O3 165°; N1-C2-C4-C5 32°; C2-C4-C5-O6 -24°; C2-C4-C7-C8 -118°; C7-C8-C9-C10 174°; hydrogen bond N1-H···O6 1.99 Å	8.4

NC(=O)[C@H](C=O)/C=C/CF:

conformer	shape	ΔE (kJ/mol)
1	H11-N1-C2-O3 -172°; N1-C2-C4-C5 135°; C2-C4-C5-O6 -135°; C2-C4-C7-C8 -96°; C7-C8-C9-F10 -116°	0.0
2	H11-N1-C2-O3 164°; N1-C2-C4-C5 37°; C2-C4-C5-O6 -27°; C2-C4-C7-C8 -115°; C7-C8-C9-F10 2°; hydrogen bond N1-H···O6 2.01 Å	0.8
3	H11-N1-C2-O3 6°; N1-C2-C4-C5 27°; C2-C4-C5-O6 -23°; C2-C4-C7-C8 105°; C7-C8-C9-F10 -2°; hydrogen bond N1-H···O6 1.99 Å	2.9
4	H11-N1-C2-O3 165°; N1-C2-C4-C5 27°; C2-C4-C5-O6 -13°; C2-C4-C7-C8 0°; C7-C8-C9-F10 -2°; hydrogen bond N1-H···O6 1.97 Å	3.3

NC(=O)[C@H](C=O)/C=C\c1ccc(C(F)(F)F)cc1:

conformer	shape	ΔE (kJ/mol)
1	H19-N1-C2-O3 7°; N1-C2-C4-C5 34°; C2-C4-C5-O6 -28°; C2-C4-C7-C8 -108°; C7-C8-C9-C10 -138°; hydrogen bond N1-H···O6 1.99 Å	0.0
2	H19-N1-C2-O3 7°; N1-C2-C4-C5 34°; C2-C4-C5-O6 -29°; C2-C4-C7-C8 -108°; C7-C8-C9-C10 -139°; hydrogen bond N1-H···O6 1.99 Å	0.0
3	H19-N1-C2-O3 3°; N1-C2-C4-C5 -120°; C2-C4-C5-O6 134°; C2-C4-C7-C8 -139°; C7-C8-C9-C10 -39°	4.7
4	H19-N1-C2-O3 -175°; N1-C2-C4-C5 120°; C2-C4-C5-O6 -131°; C2-C4-C7-C8 -93°; C7-C8-C9-C10 -145°	5.2

NC(=O)[C@H](C=O)/C=C/c1ccco1:

conformer	shape	ΔE (kJ/mol)
1	H14-N1-C2-O3 8°; N1-C2-C4-C5 37°; C2-C4-C5-O6 -29°; C2-C4-C7-C8 -112°; C7-C8-C9-C10 -178°; hydrogen bond N1-H···O6 2.01 Å	0.0
2	H14-N1-C2-O3 -173°; N1-C2-C4-C5 130°; C2-C4-C5-O6 -136°; C2-C4-C7-C8 -100°; C7-C8-C9-C10 178°	0.9
3	H14-N1-C2-O3 170°; N1-C2-C4-C5 26°; C2-C4-C5-O6 -21°; C2-C4-C7-C8 104°; C7-C8-C9-C10 179°; hydrogen bond N1-H···O6 1.99 Å	1.9
4	H14-N1-C2-O3 -11°; N1-C2-C4-C5 -58°; C2-C4-C5-O6 63°; C2-C4-C7-C8 -141°; C7-C8-C9-C10 -180°; hydrogen bond N1-H···O6 2.16 Å	2.3

NC(=O)[C@H](C=O)/C=C\c1ccco1:

conformer	shape	ΔE (kJ/mol)
1	H14-N1-C2-O3 -163°; N1-C2-C4-C5 -56°; C2-C4-C5-O6 57°; C2-C4-C7-C8 -172°; C7-C8-C9-C10 -180°; hydrogen bond N1-H···O6 2.11 Å	0.0
2	H14-N1-C2-O3 8°; N1-C2-C4-C5 41°; C2-C4-C5-O6 -36°; C2-C4-C7-C8 -100°; C7-C8-C9-C10 30°; hydrogen bond N1-H···O6 2.03 Å	5.5
3	H14-N1-C2-O3 9°; N1-C2-C4-C5 -154°; C2-C4-C5-O6 -132°; C2-C4-C7-C8 -96°; C7-C8-C9-C10 -171°	6.0
4	H14-N1-C2-O3 162°; N1-C2-C4-C5 34°; C2-C4-C5-O6 -21°; C2-C4-C7-C8 -144°; C7-C8-C9-C10 173°; hydrogen bond N1-H···O6 1.99 Å	7.4
5	H14-N1-C2-O3 1°; N1-C2-C4-C5 -107°; C2-C4-C5-O6 123°; C2-C4-C7-C8 -151°; C7-C8-C9-C10 -23°	7.9